# Geometry, calculated (gas phase, Å, at the energy minimum)

43
C12H20BrN7O2S
O -2.5578 0.5802 0.7882
C -1.1214 -1.3407 -2.7146
Br -1.2302 -2.3172 0.4240
C -3.1813 -0.6366 -3.8281
C -1.1773 -0.2609 -1.6040
C -0.6908 1.1022 -2.0963
N -1.7706 -0.9656 -3.9586
H -3.3919 0.2290 -3.1888
O 1.8844 1.0871 0.7337
C 4.2439 1.2814 4.7578
C -0.3608 -0.7133 -0.3788
H -1.3117 1.4343 -2.9272
C -1.2793 2.0505 2.1503
H -3.5964 -0.4414 -4.8146
H 1.5875 -0.3022 -1.1796
N 1.0477 -2.1856 -1.8281
N 1.0285 0.2302 2.6340
H -2.2108 -0.1564 -1.2870
C 0.3091 -1.7685 -3.0130
S 3.5005 1.3173 3.1148
H -1.6586 -2.2149 -2.3378
H -1.3851 1.6711 3.1646
N 1.7212 -0.0315 4.6745
H 3.6230 1.8172 5.4681
C -1.4662 0.9143 1.1741
H 0.6428 -3.0364 -1.4569
H 1.5918 -1.5475 0.0662
H -3.7043 -1.4947 -3.4069
C 2.0488 0.4776 3.5102
N 0.4829 -0.5998 4.5017
H 0.8564 -0.9441 -3.4810
N -0.3006 0.3059 0.6732
H -0.3203 2.5567 2.0552
H 5.2048 1.7771 4.6464
H 0.3446 1.0851 -2.4350
N 0.0560 -0.4608 3.3116
H -0.7708 1.8548 -1.3142
H -2.0800 2.7597 1.9643
H -1.2723 -0.2001 -4.3941
C 0.9376 0.5895 1.2764
H 4.3836 0.2568 5.0858
C 1.0495 -1.1716 -0.8018
H 0.2941 -2.5881 -3.7288

Structure: CN[C@H]1CNC[C@@](Br)(N(C(C)=O)C(=O)n2nnnc2SC)[C@H]1C

43
C12H20BrN7O2S
S -0.3241 4.1783 1.6998
C 0.8901 -1.2226 -0.0982
H -1.5368 -3.2210 1.0753
H -0.9116 0.0678 -3.3830
H 2.8233 -2.1022 1.6141
N -0.8994 2.9565 -1.9294
N -0.8796 0.3988 -0.7903
C 2.9937 -4.0743 1.1347
H -2.6464 -0.3298 -3.4663
H 2.7283 -1.1560 -1.1938
C -0.4526 1.4503 -0.0313
C -0.6139 -0.9587 -0.2482
H 2.4819 -4.5455 1.9812
H 1.3894 -1.8348 -2.1150
N -0.9867 4.2228 -2.0743
H -2.1152 1.3532 -3.5969
H -1.6294 6.1821 1.4016
Br -1.3484 -2.2727 -1.5412
C -0.6096 3.9403 0.0150
H -1.0774 -0.4267 1.7554
C -1.3938 -1.1993 1.0541
C 0.2854 -2.7172 1.8434
C 1.6659 -1.0628 -1.3973
O -3.1005 0.9233 -1.1206
N 2.5691 -2.7117 0.8454
C 1.1425 -2.5777 0.5786
N -0.8170 4.8759 -0.8884
H 0.8761 -3.3732 -0.1245
C -1.9124 0.3951 -3.1256
H 2.8231 -4.6909 0.2528
H 1.2321 -0.4604 0.6074
N -1.1401 -2.4892 1.6510
C -0.6220 5.9572 1.7361
H -2.4581 -1.0719 0.8621
N -0.6705 2.7331 -0.6078
H 0.6420 -1.9848 2.5763
C -2.0798 0.5934 -1.6486
H 1.4779 -0.0898 -1.8505
H 0.1000 6.4749 1.1137
H -0.4974 6.2449 2.7770
H 4.0617 -4.0774 1.3412
H 0.4201 -3.7050 2.2824
O 0.1199 1.4076 1.0327

Structure: CN[C@H]1CNC[C@@](Br)(N(C(C)=O)C(=O)n2nnnc2SC)[C@@H]1C

31
C8H12N6O3S2
C -1.3851 -1.3497 2.0347
H -1.4402 -1.5048 -0.5194
N -1.2905 -0.9373 3.2768
N 0.4527 3.6289 -2.0675
H -2.0396 1.0489 -2.8625
N 1.6619 -1.7398 1.4088
O 2.4674 -2.3874 -0.8091
O 0.2219 -3.1805 -0.0798
H 1.4081 0.8198 0.4631
H 0.9868 -1.9860 2.1217
N -1.0676 -0.3712 1.1393
C -0.9630 -0.5514 -0.2958
H -1.6591 -2.3401 1.7106
H 2.6091 -2.0175 1.6193
N 0.5819 2.7268 -1.0642
H -0.4877 1.6869 1.4208
C 1.2000 1.6419 -1.4663
O -1.5172 0.3970 -2.3923
N 0.9486 3.2844 -3.1936
C 1.4564 0.4776 -0.5676
C -1.7523 0.5440 -1.0028
C 0.4896 -0.6926 -0.7877
H 0.4358 -0.9321 -1.8523
H -0.7562 0.9843 4.0638
C -0.9019 0.3797 3.1865
S 1.2406 -2.1793 -0.1074
S 1.6404 1.7583 -3.0998
H 2.4664 0.1091 -0.7471
C -0.7576 0.7516 1.8791
H -1.4429 1.5287 -0.6534
H -2.8068 0.4020 -0.7557

Structure: NS(=O)(=O)[C@H](Cc1nnns1)[C@H](CO)n1ccnc1

31
C8H12N6O3S2
H -0.8842 -1.7164 2.7823
H -1.5781 -1.1544 0.5391
H 1.4824 1.9827 2.4367
H -2.1197 1.8516 -0.3863
H -2.1847 0.3617 -1.3016
C 0.1076 -1.8015 2.3715
N 0.1469 1.9787 -4.0699
N -0.3152 1.1577 -3.0966
S -0.4386 1.4534 1.4809
H 0.5795 0.7296 -0.4916
C -0.4929 -1.7092 -1.2311
N 0.3669 -1.5168 1.0636
H 0.9939 0.3952 2.8659
C 1.7194 -1.7052 0.8770
H -1.3945 -1.5197 -1.8172
C 2.2030 -2.0969 2.0934
H 3.2161 -2.3499 2.3507
N 1.1907 -2.1496 3.0266
H 2.1798 -1.5516 -0.0812
O -1.5237 0.9174 2.2424
O 0.6627 -1.3698 -1.9608
C -0.9381 1.8244 -2.1510
H -0.4551 -2.7772 -1.0198
C -0.4046 0.5382 -0.0647
N -0.0966 3.2211 -3.9030
O -0.4102 2.8383 1.1178
C -1.5160 1.1472 -0.9534
N 0.9847 1.1436 2.1847
C -0.5882 -0.9749 0.1140
S -0.9349 3.4831 -2.4729
H 0.4416 -0.6307 -2.5458

Structure: NS(=O)(=O)[C@H](Cc1nnns1)[C@@H](CO)n1ccnc1

28
C12H16
C -0.0477 1.1412 0.5587
C 0.8506 -2.4860 -0.4419
C -1.6883 -0.7612 -2.1631
C -1.1600 0.8866 1.5302
C -2.4542 1.0490 1.2606
H -0.8602 0.5447 2.5178
H 3.4646 3.2711 -1.3679
H -0.4802 1.4657 -0.3905
H -0.3437 -3.7521 0.7430
H 1.1474 -0.4932 1.2866
H 1.7638 -2.4013 -1.0240
C 1.8827 2.6725 0.1419
H 1.3129 1.9614 2.0274
C -0.0026 -1.2520 -0.3684
H 1.2145 -4.4947 0.0824
H -1.9339 -0.4572 -3.1705
H 0.2242 3.1435 1.3227
C -0.4250 -0.8329 -1.7480
H -0.8977 -1.4804 0.2155
C 0.8449 2.2770 1.0914
H -2.5080 -1.0103 -1.5016
H 1.6537 0.1259 -0.2782
C 0.7771 -0.1249 0.3251
H 0.3786 -0.5744 -2.4324
C 0.5606 -3.6383 0.1594
H -2.7832 1.3809 0.2843
H -3.2134 0.8531 2.0042
C 2.7224 2.9861 -0.6646

Structure: C#CC[C@H](C=C)CC(C=C)C=C

51
C16H27ClF3NO2S
C 1.4443 2.6768 -0.3401
H -2.4009 -3.6080 1.7889
C 2.0542 -0.2162 0.7998
H -0.3830 1.9276 -0.0306
H 0.1700 2.3860 -3.8428
H -3.0735 -1.5774 -1.2762
H -1.4980 2.7375 -3.3791
H -0.0558 -1.4328 -0.2426
H 0.3686 -3.4493 0.5001
Cl 1.0560 4.0432 0.9338
H 0.0438 4.4918 -2.5247
C -0.5132 2.4659 -2.9994
H 3.0714 2.1821 0.9309
H -3.5881 -3.0025 -0.3783
C -1.5339 -3.0274 1.4686
C 3.3630 1.1195 -0.9335
H -1.2657 -0.2216 -0.5747
C -2.7153 -2.4197 -0.6780
F -0.6916 1.3529 3.7261
H 3.2460 -1.0280 -0.7891
H 3.3079 1.3423 -1.9987
O 1.3046 3.2343 -1.5819
F -2.1815 -0.1758 3.5385
C -0.3942 -0.0687 1.3573
C 0.8613 0.7434 1.0482
C -1.7484 0.9745 2.9990
C 2.9030 2.3361 -0.1333
N 0.5676 1.5871 -0.1083
F -2.6995 1.8783 3.1397
H -2.3695 -3.6656 -2.4093
H -0.5751 1.4939 -2.5155
H 2.8564 0.0188 1.5005
H -2.7652 -1.3172 1.1400
H 4.4181 0.9704 -0.6961
H -1.0729 -2.6285 2.3759
H 1.0663 1.3638 1.9266
H 1.7556 -0.2749 -1.3214
H 3.4724 3.2175 -0.4203
C -0.9022 -0.9042 0.1960
H 1.7439 -1.2368 1.0367
H -0.6880 3.6434 -1.1779
C -2.0189 -1.8800 0.5751
C -0.5492 -3.9667 0.7849
C -1.8213 -3.2966 -1.5438
S -1.2541 -4.7747 -0.6708
H -0.1849 -0.6943 2.2253
O -1.4711 0.8486 1.6977
H -0.2674 -4.7770 1.4556
C -0.0221 3.5229 -2.0338
H -0.9588 -2.7423 -1.9169
C 2.5894 -0.1722 -0.6283

Structure: CCO[C@]1(Cl)CCCC[C@H]([C@H](CC2CCSCC2)OC(F)(F)F)N1